Computed forces (±0.00018 hartree/bohr), one bond to hydrogen stretched or pressed. Atoms in the order of the SMILES, hydrogens last

molecule,bond,relaxed length (bohr),length (bohr),"force on H, away from its neighbour (hartree/bohr)",energy above the relaxed shape (hartree)
CC#CCN(C)/C=C/COC,C7–H20,2.051,2.254,-0.0525,0.0059
C=CC[C@@H]1CC[C@H](CCO)CC1,C1–H13,2.045,2.660,-0.0916,0.0379
C=CO[C@H](/C=C\COC)C(N)=O,N11–H24,1.895,2.274,-0.1001,0.0232
CC(C)/C=N/OC(=O)CS,C3–H16,2.056,2.262,-0.0514,0.0058